Enthalpies of homolysis (computed, gas phase, 298.15 K, ±0.6 kcal/mol):

O=C(NCCl)c1cccc(C2CC2)c1

bond,radicals formed,enthalpy of homolysis (kcal/mol)
C-N,O=[C]c1cccc(C2CC2)c1 + [NH]CCl,95.5
C-N,[NH]C(=O)c1cccc(C2CC2)c1 + [CH2]Cl,93.2
C-Cl,[CH2]NC(=O)c1cccc(C2CC2)c1 + [Cl] (chlorine atom),77.6
C-C,O=[C]NCCl + [c]1cccc(C2CC2)c1,102.6
C-C,O=C(NCCl)c1c[c]ccc1 + [CH]1CC1,113.4
N-H,O=C([N]CCl)c1cccc(C2CC2)c1 + [H] (hydrogen atom),108.5
C-H,O=C(N[CH]Cl)c1cccc(C2CC2)c1 + [H] (hydrogen atom),94.5
C-H,O=C(NCCl)c1[c]ccc(C2CC2)c1 + [H] (hydrogen atom),111.0
C-H,O=C(NCCl)c1c[c]cc(C2CC2)c1 + [H] (hydrogen atom),112.9
C-H,O=C(NCCl)c1cc[c]c(C2CC2)c1 + [H] (hydrogen atom),112.6
C-H,O=C(NCCl)c1cccc([C]2CC2)c1 + [H] (hydrogen atom),98.1
C-H,O=C(NCCl)c1cccc(C2[CH]C2)c1 + [H] (hydrogen atom),108.3
C-H,O=C(NCCl)c1[c]c(C2CC2)ccc1 + [H] (hydrogen atom),112.0

CCC1CCCC(C2CC2)C1

bond,radicals formed,enthalpy of homolysis (kcal/mol)
C-C,[CH3] (methyl radical) + [CH2]C1CCCC(C2CC2)C1,89.1
C-C,[CH2]C (ethyl radical) + [CH]1CCCC(C2CC2)C1,87.7
C-C,CCC1C[CH]CCC1 + [CH]1CC1,98.3
C-H,[CH2]CC1CCCC(C2CC2)C1 + [H] (hydrogen atom),100.9
C-H,C[CH]C1CCCC(C2CC2)C1 + [H] (hydrogen atom),98.6
C-H,CC[C]1CCCC(C2CC2)C1 + [H] (hydrogen atom),97.3
C-H,CCC1[CH]CCC(C2CC2)C1 + [H] (hydrogen atom),99.1
C-H,CCC1C[CH]CC(C2CC2)C1 + [H] (hydrogen atom),98.8
C-H,CCC1CC[CH]C(C2CC2)C1 + [H] (hydrogen atom),99.4
C-H,CCC1CCC[C](C2CC2)C1 + [H] (hydrogen atom),96.2
C-H,CCC1CCCC([C]2CC2)C1 + [H] (hydrogen atom),106.5
C-H,CCC1CCCC(C2[CH]C2)C1 + [H] (hydrogen atom),108.7
C-H,CCC1[CH]C(C2CC2)CCC1 + [H] (hydrogen atom),99.3

O=C(NCCc1ccccc1)OCCO

bond,radicals formed,enthalpy of homolysis (kcal/mol)
C-N,O=[C]OCCO + [NH]CCc1ccccc1,103.3
C-N,[NH]C(=O)OCCO + [CH2]Cc1ccccc1,98.5
C-C,[CH2]NC(=O)OCCO + [CH2]c1ccccc1 (benzyl radical),72.5
C-C,[CH2]CNC(=O)OCCO + [c]1ccccc1 (phenyl radical),103.9
C-O,O=[C]NCCc1ccccc1 + [O]CCO,99.7
C-O,[O]C(=O)NCCc1ccccc1 + [CH2]CO,90.5
C-C,[CH2]OC(=O)NCCc1ccccc1 + [CH2]O,87.2
C-O,[CH2]COC(=O)NCCc1ccccc1 + [OH] (hydroxyl radical),95.8
N-H,O=C([N]CCc1ccccc1)OCCO + [H] (hydrogen atom),109.5
C-H,O=C(N[CH]Cc1ccccc1)OCCO + [H] (hydrogen atom),94.5
C-H,O=C(NC[CH]c1ccccc1)OCCO + [H] (hydrogen atom),91.2
C-H,O=C(NCCc1[c]cccc1)OCCO + [H] (hydrogen atom),112.0
C-H,O=C(NCCc1c[c]ccc1)OCCO + [H] (hydrogen atom),112.6
C-H,O=C(NCCc1cc[c]cc1)OCCO + [H] (hydrogen atom),112.3
C-H,O=C(NCCc1ccccc1)O[CH]CO + [H] (hydrogen atom),99.7
C-H,O=C(NCCc1ccccc1)OC[CH]O + [H] (hydrogen atom),91.2
O-H,[O]CCOC(=O)NCCc1ccccc1 + [H] (hydrogen atom),106.7